Enthalpies of isomers, computed (gas phase, 298.15 K)

C14H25N3O2S (±0.3 kcal/mol):

isomer: enthalpy above the lowest of these (kcal/mol)
- CN(C)[C@]1(C#N)C[C@H](S[C@@H]2CC[C@H](CCO)OC2)CN1: 3.8
- CN(C)[C@]1(C#N)C[C@H](S[C@H]2CC[C@@H](CCO)OC2)CN1: 1.9
- CN(C)[C@]1(C#N)C[C@H](S[C@@H]2CC[C@@H](CCO)OC2)CN1: 0.6
- CN(C)[C@]1(C#N)C[C@@H](S[C@H]2CC[C@H](CCO)OC2)CN1: 0.0

C11H9ClN2O2S (±0.7 kcal/mol):

- CS(=O)(=O)c1ccnc(-c2ccc(Cl)cc2)n1: 0.0
- CS(=O)(=O)c1nccc(-c2ccc(Cl)cc2)n1: 3.6

C6H11N (±0.3 kcal/mol):

- CC(C)(C)[C@H]1C=N1: 27.9
- C1C[C@H](C2CC2)N1: 30.6
- C=CC[C@H]1CCN1: 24.8
- C=C(CN)C1CC1: 21.7
- N[C@H]1[C@@H]2CCC[C@H]12: 5.6
- NC[C@H]1C=CCC1: 0.0

C9H9N3O3S3 (±0.8 kcal/mol):

- COc1cnsc1S(=O)(=O)c1cnnc(SC)c1: 0.0
- CSCSc1ccccc1S(=O)(=O)c1nnno1: 13.9

C9H9N3O6 (±0.8 kcal/mol):

- Cc1cnc(NC(=O)[C@]2(C(=O)O)C[C@@H]2[N+](=O)[O-])o1: 28.5
- COC(=O)c1ncnc(/C=N/OCO)c1C(=O)O: 0.0

C5H9NO2 (±0.18 kcal/mol):

- CO[C@H]1C[C@H]1C(N)=O: 1.3
- CO[C@H]1C[C@@H]1C(N)=O: 0.0

C14H21F8N (±0.3 kcal/mol):

- C[C@](CC(F)(F)F)([C@@H]1CC[C@H](C(F)(F)F)CC1)[C@H](CN)C(F)F: 3.2
- C[C@](CC(F)(F)F)([C@@H]1CC[C@@H](C(F)(F)F)CC1)[C@H](CN)C(F)F: 3.0
- C[C@](CC(F)(F)F)([C@@H]1CC[C@@H](C(F)(F)F)CC1)[C@@H](CN)C(F)F: 0.0

C11H9NO (±0.6 kcal/mol):

- C=Cc1ccc2ccc(O)nc2c1: 4.7
- C=Cc1ccc2ccc(O)cc2n1: 12.5
- Cc1ccc2ccc(C=O)nc2c1: 4.0
- CC(=O)c1ccc2ccccc2n1: 0.0
- Cc1ccc2ccc(C=O)cc2n1: 2.5